Calculated bonds broken and formed (isolated molecules, 298.15 K, bond dissociation enthalpies in kJ/mol, from a machine-learned potential, ±2 kJ/mol)

COc1cocc1CN + [H][H] -> CN + COc1ccoc1; broken C-C in COc1cocc1CN 436.7, H-H in [H][H] 435.4; formed C-H in CN 387.8, C-H in COc1ccoc1 506.5; ΔH 872.1 - 894.3 = -22.2 kJ/mol